**Computed isomers of C14H19NO (isolated molecules, 298.15 K, ±1.1 kJ/mol)**

isomer: ΔH relative to the lowest isomer listed (kJ/mol)
- ONc1ccc2c(c1)[C@@H]1CCCCC[C@@H]1C2: 6.2
- ONc1ccc2c(c1)[C@@H]1CCCCC[C@H]1C2: 0.0